## Computed bond strengths (gas phase, 298.15 K, some bonds left out, ±0.5 kcal/mol)

### O=CC1CCCC(OO)C1

bond: radicals formed, bond dissociation enthalpy (kcal/mol)
- O-O: [O]C1CCCC(C=O)C1 + [OH] (hydroxyl radical), 47.6
- C-O: O=CC1C[CH]CCC1 + [O]O, 74.3
- C-C: [CH]=O (formyl radical) + OOC1C[CH]CCC1, 85.2
- C-H: O=C[C]1CCCC(OO)C1 + [H] (hydrogen atom), 86.8
- O-H: [O]OC1CCCC(C=O)C1 + [H] (hydrogen atom), 87.5
- C-H: O=[C]C1CCCC(OO)C1 + [H] (hydrogen atom), 90.0
- C-H: O=CC1[CH]CCC(OO)C1 + [H] (hydrogen atom), 99.0
- C-H: O=CC1C[CH]CC(OO)C1 + [H] (hydrogen atom), 99.1
- C-H: O=CC1[CH]C(OO)CCC1 + [H] (hydrogen atom), 100.5
- C-H: O=CC1CC[CH]C(OO)C1 + [H] (hydrogen atom), 100.5

### COC(=O)C1CC(OC)CO1

- C-O: COC(=O)C1CC([O])CO1 + [CH3] (methyl radical), 84.6
- C-H: COC(=O)[C]1CC(OC)CO1 + [H] (hydrogen atom), 84.9
- C-O: COC(=O)C1C[CH]CO1 + C[O] (methoxy radical), 85.5
- C-O: [CH3] (methyl radical) + COC1COC(C([O])=O)C1, 87.8
- C-C: CO[C]=O + COC1C[CH]OC1, 87.9
- C-H: COC(=O)C1CC(OC)[CH]O1 + [H] (hydrogen atom), 94.4
- C-H: [CH2]OC1COC(C(=O)OC)C1 + [H] (hydrogen atom), 96.6
- C-H: CO[C]1COC(C(=O)OC)C1 + [H] (hydrogen atom), 96.9
- C-O: C[O] (methoxy radical) + COC1COC([C]=O)C1, 99.9
- C-H: [CH2]OC(=O)C1CC(OC)CO1 + [H] (hydrogen atom), 100.3
- C-H: COC(=O)C1[CH]C(OC)CO1 + [H] (hydrogen atom), 100.5

### C#CCOC(=O)NCN

- C-O: C#C[CH2] + NCNC([O])=O, 74.9
- C-N: C#CCOC(=O)N[CH2] + [NH2] (amino radical), 83.5
- C-H: C#C[CH]OC(=O)NCN + [H] (hydrogen atom), 86.8
- C-H: C#CCOC(=O)N[CH]N + [H] (hydrogen atom), 92.6
- C-N: C#CCOC([NH])=O + [CH2]N, 93.3
- C-O: C#CC[O] + NCN[C]=O, 99.4
- N-H: C#CCOC(=O)NC[NH] + [H] (hydrogen atom), 102.4
- C-N: C#CCO[C]=O + [NH]CN, 102.6
- N-H: C#CCOC(=O)[N]CN + [H] (hydrogen atom), 109.0
- C-C: [C]#C + [CH2]OC(=O)NCN, 120.7
- C-H: [C]#CCOC(=O)NCN + [H] (hydrogen atom), 133.4

### COc1cccc(C=O)c1C(C)C

- C-O: [CH3] (methyl radical) + CC(C)c1c([O])cccc1C=O, 63.1
- C-C: C[CH]c1c(C=O)cccc1OC + [CH3] (methyl radical), 74.7
- C-H: COc1cccc([C]=O)c1C(C)C + [H] (hydrogen atom), 87.7
- C-H: COc1cccc(C=O)c1[C](C)C + [H] (hydrogen atom), 92.3
- C-C: COc1ccc[c]c1C(C)C + [CH]=O (formyl radical), 93.3
- C-C: COc1[c]c(C=O)ccc1 + C[CH]C (isopropyl radical), 96.5
- C-H: [CH2]Oc1cccc(C=O)c1C(C)C + [H] (hydrogen atom), 97.4
- C-O: C[O] (methoxy radical) + CC(C)c1[c]cccc1C=O, 97.6
- C-H: [CH2]C(C)c1c(C=O)cccc1OC + [H] (hydrogen atom), 100.0
- C-H: COc1[c]ccc(C=O)c1C(C)C + [H] (hydrogen atom), 111.8
- C-H: COc1c[c]cc(C=O)c1C(C)C + [H] (hydrogen atom), 112.8
- C-H: COc1cc[c]c(C=O)c1C(C)C + [H] (hydrogen atom), 113.7

### FCCCCF

- C-C: [CH2]CF + [CH2]CF, 91.6
- C-C: [CH2]F + [CH2]CCF, 92.4
- C-H: F[CH]CCCF + [H] (hydrogen atom), 99.7
- C-H: FC[CH]CCF + [H] (hydrogen atom), 100.7
- C-F: [F] (fluorine atom) + [CH2]CCCF, 113.5

### CCc1cccc(C(=O)Cc2ccccc2)c1

- C-C: CCc1cccc([C]=O)c1 + [CH2]c1ccccc1 (benzyl radical), 72.0
- C-C: [CH3] (methyl radical) + [CH2]c1cccc(C(=O)Cc2ccccc2)c1, 78.1
- C-H: CCc1cccc(C(=O)[CH]c2ccccc2)c1 + [H] (hydrogen atom), 84.4
- C-H: C[CH]c1cccc(C(=O)Cc2ccccc2)c1 + [H] (hydrogen atom), 88.0
- C-C: [CH2]C(=O)c1cccc(CC)c1 + [c]1ccccc1 (phenyl radical), 97.3
- C-C: CCc1c[c]ccc1 + O=[C]Cc1ccccc1, 98.8
- C-H: [CH2]Cc1cccc(C(=O)Cc2ccccc2)c1 + [H] (hydrogen atom), 102.1
- C-C: [CH2]C (ethyl radical) + O=C(Cc1ccccc1)c1c[c]ccc1, 102.8
- C-H: CCc1[c]c(C(=O)Cc2ccccc2)ccc1 + [H] (hydrogen atom), 111.0
- C-H: CCc1cc[c]c(C(=O)Cc2ccccc2)c1 + [H] (hydrogen atom), 112.1
- C-H: CCc1c[c]cc(C(=O)Cc2ccccc2)c1 + [H] (hydrogen atom), 112.5
- C-H: CCc1cccc(C(=O)Cc2c[c]ccc2)c1 + [H] (hydrogen atom), 112.6
- C-H: CCc1[c]ccc(C(=O)Cc2ccccc2)c1 + [H] (hydrogen atom), 112.6
- C-H: CCc1cccc(C(=O)Cc2[c]cccc2)c1 + [H] (hydrogen atom), 112.8
- C-H: CCc1cccc(C(=O)Cc2cc[c]cc2)c1 + [H] (hydrogen atom), 113.0

### CC(C)(C)C1CCN(S(C)(=O)=O)CC1

- N-S: CC(C)(C)C1CC[N]CC1 + C[S](=O)=O, 73.0
- C-S: CC(C)(C)C1CCN([S](=O)=O)CC1 + [CH3] (methyl radical), 73.4
- C-C: C[C](C)C (tert-butyl radical) + CS(=O)(=O)N1CC[CH]CC1, 84.0
- C-C: [CH3] (methyl radical) + C[C](C)C1CCN(S(C)(=O)=O)CC1, 85.9
- C-H: CC(C)(C)C1C[CH]N(S(C)(=O)=O)CC1 + [H] (hydrogen atom), 94.5
- C-H: CC(C)(C)[C]1CCN(S(C)(=O)=O)CC1 + [H] (hydrogen atom), 97.7
- C-H: CC(C)(C)C1[CH]CN(S(C)(=O)=O)CC1 + [H] (hydrogen atom), 100.2
- C-H: [CH2]C(C)(C)C1CCN(S(C)(=O)=O)CC1 + [H] (hydrogen atom), 101.7
- C-H: [CH2]S(=O)(=O)N1CCC(C(C)(C)C)CC1 + [H] (hydrogen atom), 103.4

### CC(=O)OC1CCC(C#N)C1=O

- C-O: CC([O])=O + N#CC1CC[CH]C1=O, 79.1
- C-H: CC(=O)OC1CC[C](C#N)C1=O + [H] (hydrogen atom), 86.9
- C-H: CC(=O)O[C]1CCC(C#N)C1=O + [H] (hydrogen atom), 89.8
- C-C: [CH3] (methyl radical) + N#CC1CCC(O[C]=O)C1=O, 97.1
- C-H: [CH2]C(=O)OC1CCC(C#N)C1=O + [H] (hydrogen atom), 98.7
- C-H: CC(=O)OC1[CH]CC(C#N)C1=O + [H] (hydrogen atom), 98.9
- C-O: C[C]=O (acetyl radical) + N#CC1CCC([O])C1=O, 99.6
- C-H: CC(=O)OC1C[CH]C(C#N)C1=O + [H] (hydrogen atom), 99.9
- C-C: CC(=O)OC1CC[CH]C1=O + [C]#N, 109.2